Conformers, calculated (isolated molecules, atoms numbered as in the SMILES, hydrogens last, ±0.1 kcal/mol)

C=C/C=C(\CC=C)C(=O)CC(=O)O

conformer,shape,ΔE (kcal/mol)
1,C1-C2-C3-C4 -180°; C3-C4-C5-C6 -96°; C4-C5-C6-C7 120°; C3-C4-C8-O9 178°; C4-C8-C10-C11 178°; hydrogen bond O13-H···O9 1.70 Å,0.00
2,C1-C2-C3-C4 178°; C3-C4-C5-C6 89°; C4-C5-C6-C7 -121°; C3-C4-C8-O9 -171°; C4-C8-C10-C11 62°,0.23
3,C1-C2-C3-C4 -179°; C3-C4-C5-C6 -90°; C4-C5-C6-C7 124°; C3-C4-C8-O9 -177°; C4-C8-C10-C11 72°,0.92
4,C1-C2-C3-C4 180°; C3-C4-C5-C6 92°; C4-C5-C6-C7 -121°; C3-C4-C8-O9 -173°; C4-C8-C10-C11 72°,0.99
5,C1-C2-C3-C4 180°; C3-C4-C5-C6 -90°; C4-C5-C6-C7 -110°; C3-C4-C8-O9 -178°; C4-C8-C10-C11 180°,1.05

C=C/C=C(/CC=C)C(=O)CC=C

conformer,shape,ΔE (kcal/mol)
1,C1-C2-C3-C4 180°; C3-C4-C5-C6 113°; C4-C5-C6-C7 -9°; C3-C4-C8-O9 -32°; C4-C8-C10-C11 -173°,0.00
2,C1-C2-C3-C4 179°; C3-C4-C5-C6 -118°; C4-C5-C6-C7 -125°; C3-C4-C8-O9 36°; C4-C8-C10-C11 63°,0.31
3,C1-C2-C3-C4 180°; C3-C4-C5-C6 -113°; C4-C5-C6-C7 -124°; C3-C4-C8-O9 32°; C4-C8-C10-C11 170°,0.36
4,C1-C2-C3-C4 -179°; C3-C4-C5-C6 114°; C4-C5-C6-C7 126°; C3-C4-C8-O9 -32°; C4-C8-C10-C11 -176°,0.57
5,C1-C2-C3-C4 -176°; C3-C4-C5-C6 -113°; C4-C5-C6-C7 -110°; C3-C4-C8-O9 -133°; C4-C8-C10-C11 47°,1.98

C=C/C=C(\CC=C)C(=O)CC=C

conformer,shape,ΔE (kcal/mol)
1,C1-C2-C3-C4 180°; C3-C4-C5-C6 -84°; C4-C5-C6-C7 7°; C3-C4-C8-O9 179°; C4-C8-C10-C11 82°,0.00
2,C1-C2-C3-C4 178°; C3-C4-C5-C6 -88°; C4-C5-C6-C7 122°; C3-C4-C8-O9 169°; C4-C8-C10-C11 89°,0.04
3,C1-C2-C3-C4 180°; C3-C4-C5-C6 92°; C4-C5-C6-C7 -120°; C3-C4-C8-O9 -171°; C4-C8-C10-C11 73°,0.32
4,C1-C2-C3-C4 180°; C3-C4-C5-C6 -88°; C4-C5-C6-C7 -110°; C3-C4-C8-O9 -180°; C4-C8-C10-C11 -177°,0.34
5,C1-C2-C3-C4 -178°; C3-C4-C5-C6 -100°; C4-C5-C6-C7 119°; C3-C4-C8-O9 -178°; C4-C8-C10-C11 -80°,0.82

C=C/C=C(/CC=C)C(=O)CN

conformer,shape,ΔE (kcal/mol)
1,C1-C2-C3-C4 179°; C3-C4-C5-C6 -115°; C4-C5-C6-C7 10°; C3-C4-C8-O9 31°; C4-C8-C10-N11 178°,0.00
2,C1-C2-C3-C4 179°; C3-C4-C5-C6 -14°; C4-C5-C6-C7 118°; C3-C4-C8-O9 32°; C4-C8-C10-N11 176°,1.21
3,C1-C2-C3-C4 -178°; C3-C4-C5-C6 -109°; C4-C5-C6-C7 16°; C3-C4-C8-O9 -125°; C4-C8-C10-N11 -152°,2.05
4,C1-C2-C3-C4 -179°; C3-C4-C5-C6 -12°; C4-C5-C6-C7 116°; C3-C4-C8-O9 -115°; C4-C8-C10-N11 -177°,2.07
5,C1-C2-C3-C4 -179°; C3-C4-C5-C6 116°; C4-C5-C6-C7 125°; C3-C4-C8-O9 -38°; C4-C8-C10-N11 -49°,2.14

C=C/C=C(\CC=C)C(=O)CN

conformer,shape,ΔE (kcal/mol)
1,C1-C2-C3-C4 -180°; C3-C4-C5-C6 -96°; C4-C5-C6-C7 120°; C3-C4-C8-O9 177°; C4-C8-C10-N11 -179°,0.00
2,C1-C2-C3-C4 -179°; C3-C4-C5-C6 87°; C4-C5-C6-C7 112°; C3-C4-C8-O9 -179°; C4-C8-C10-N11 170°,1.11
3,C1-C2-C3-C4 -179°; C3-C4-C5-C6 -96°; C4-C5-C6-C7 8°; C3-C4-C8-O9 6°; C4-C8-C10-N11 -174°,1.14
4,C1-C2-C3-C4 180°; C3-C4-C5-C6 -91°; C4-C5-C6-C7 -110°; C3-C4-C8-O9 -175°; C4-C8-C10-N11 170°; hydrogen bond N11-H···O9 2.13 Å,1.20
5,C1-C2-C3-C4 -179°; C3-C4-C5-C6 90°; C4-C5-C6-C7 109°; C3-C4-C8-O9 173°; C4-C8-C10-N11 -74°,2.14

C=C/C=C(/CC=C)C(=O)S

conformer,shape,ΔE (kcal/mol)
1,C1-C2-C3-C4 -180°; C3-C4-C5-C6 109°; C4-C5-C6-C7 -10°; C3-C4-C8-O9 -30°; C4-C8-S10-H20 -178°,0.00
2,C1-C2-C3-C4 179°; C3-C4-C5-C6 -108°; C4-C5-C6-C7 -120°; C3-C4-C8-O9 30°; C4-C8-S10-H20 177°,0.27
3,C1-C2-C3-C4 -180°; C3-C4-C5-C6 -15°; C4-C5-C6-C7 118°; C3-C4-C8-O9 21°; C4-C8-S10-H20 178°,0.29
4,C1-C2-C3-C4 -177°; C3-C4-C5-C6 9°; C4-C5-C6-C7 -116°; C3-C4-C8-O9 -125°; C4-C8-S10-H20 -3°,1.76
5,C1-C2-C3-C4 -179°; C3-C4-C5-C6 118°; C4-C5-C6-C7 115°; C3-C4-C8-O9 -56°; C4-C8-S10-H20 -6°,2.11